Calculated electron affinities of radicals (gas phase, 298.15 K, ±0.02 eV)

radical: anion | electron affinity (eV)
- O=CC1=N[N]C(C(F)(F)F)=C1: O=Cc1cc(C(F)(F)F)[n-]n1 | 4.353